# Conformers of CSC/N=C/Cc1ccccc1 (calculated, isolated molecules, atoms numbered as in the SMILES, hydrogens last, ±0.004 eV)

{"conformer": "1", "shape": "C1-S2-C3-N4 70°; S2-C3-N4-C5 -107°; N4-C5-C6-C7 -107°; C5-C6-C7-C8 -105°", "energy_above_the_lowest_ev": 0.000}
{"conformer": "2", "shape": "C1-S2-C3-N4 -66°; S2-C3-N4-C5 -114°; N4-C5-C6-C7 -114°; C5-C6-C7-C8 56°", "energy_above_the_lowest_ev": 0.026}
{"conformer": "3", "shape": "C1-S2-C3-N4 65°; S2-C3-N4-C5 115°; N4-C5-C6-C7 -117°; C5-C6-C7-C8 66°", "energy_above_the_lowest_ev": 0.038}
{"conformer": "4", "shape": "C1-S2-C3-N4 -66°; S2-C3-N4-C5 -112°; N4-C5-C6-C7 120°; C5-C6-C7-C8 -67°", "energy_above_the_lowest_ev": 0.039}